Calculated bond strengths (isolated molecules, 298.15 K, ±0.5 kcal/mol):

**COC(=O)c1cccc2cc(C(C)(C)C)[nH]c12**

{"bond": "C-O", "radicals_formed": "[CH3] (methyl radical) + CC(C)(C)c1cc2cccc(C([O])=O)c2[nH]1", "bond_dissociation_enthalpy_kcal_per_mol": 89.0}
{"bond": "C-O", "radicals_formed": "C[O] (methoxy radical) + CC(C)(C)c1cc2cccc([C]=O)c2[nH]1", "bond_dissociation_enthalpy_kcal_per_mol": 101.0}
{"bond": "C-C", "radicals_formed": "CO[C]=O + CC(C)(C)c1cc2ccc[c]c2[nH]1", "bond_dissociation_enthalpy_kcal_per_mol": 113.8}
{"bond": "C-C", "radicals_formed": "COC(=O)c1cccc2c[c][nH]c12 + C[C](C)C (tert-butyl radical)", "bond_dissociation_enthalpy_kcal_per_mol": 108.3}
{"bond": "C-C", "radicals_formed": "COC(=O)c1cccc2cc([C](C)C)[nH]c12 + [CH3] (methyl radical)", "bond_dissociation_enthalpy_kcal_per_mol": 73.7}
{"bond": "C-H", "radicals_formed": "[CH2]OC(=O)c1cccc2cc(C(C)(C)C)[nH]c12 + [H] (hydrogen atom)", "bond_dissociation_enthalpy_kcal_per_mol": 99.1}
{"bond": "C-H", "radicals_formed": "COC(=O)c1[c]ccc2cc(C(C)(C)C)[nH]c12 + [H] (hydrogen atom)", "bond_dissociation_enthalpy_kcal_per_mol": 114.0}
{"bond": "C-H", "radicals_formed": "COC(=O)c1c[c]cc2cc(C(C)(C)C)[nH]c12 + [H] (hydrogen atom)", "bond_dissociation_enthalpy_kcal_per_mol": 113.2}
{"bond": "C-H", "radicals_formed": "COC(=O)c1cc[c]c2cc(C(C)(C)C)[nH]c12 + [H] (hydrogen atom)", "bond_dissociation_enthalpy_kcal_per_mol": 112.8}
{"bond": "C-H", "radicals_formed": "COC(=O)c1cccc2[c]c(C(C)(C)C)[nH]c12 + [H] (hydrogen atom)", "bond_dissociation_enthalpy_kcal_per_mol": 119.6}
{"bond": "C-H", "radicals_formed": "[CH2]C(C)(C)c1cc2cccc(C(=O)OC)c2[nH]1 + [H] (hydrogen atom)", "bond_dissociation_enthalpy_kcal_per_mol": 102.4}
{"bond": "N-H", "radicals_formed": "COC(=O)c1cccc2c1[N]C(C(C)(C)C)=C2 + [H] (hydrogen atom)", "bond_dissociation_enthalpy_kcal_per_mol": 99.7}

**C=COCC=CCCl**

{"bond": "C-O", "radicals_formed": "[CH]=C (vinyl radical) + [O]CC=CCCl", "bond_dissociation_enthalpy_kcal_per_mol": 101.2}
{"bond": "C-O", "radicals_formed": "C=C[O] + [CH2]C=CCCl", "bond_dissociation_enthalpy_kcal_per_mol": 50.1}
{"bond": "C-C", "radicals_formed": "[CH2]OC=C + [CH]=CCCl", "bond_dissociation_enthalpy_kcal_per_mol": 99.8}
{"bond": "C-C", "radicals_formed": "[CH]=CCOC=C + [CH2]Cl", "bond_dissociation_enthalpy_kcal_per_mol": 99.8}
{"bond": "C-Cl", "radicals_formed": "[CH2]C=CCOC=C + [Cl] (chlorine atom)", "bond_dissociation_enthalpy_kcal_per_mol": 69.6}
{"bond": "C-H", "radicals_formed": "[CH]=COCC=CCCl + [H] (hydrogen atom)", "bond_dissociation_enthalpy_kcal_per_mol": 112.9}
{"bond": "C-H", "radicals_formed": "C=[C]OCC=CCCl + [H] (hydrogen atom)", "bond_dissociation_enthalpy_kcal_per_mol": 110.3}
{"bond": "C-H", "radicals_formed": "C=CO[CH]C=CCCl + [H] (hydrogen atom)", "bond_dissociation_enthalpy_kcal_per_mol": 82.1}
{"bond": "C-H", "radicals_formed": "C=COC[C]=CCCl + [H] (hydrogen atom)", "bond_dissociation_enthalpy_kcal_per_mol": 110.3}
{"bond": "C-H", "radicals_formed": "C=COCC=[C]CCl + [H] (hydrogen atom)", "bond_dissociation_enthalpy_kcal_per_mol": 109.0}
{"bond": "C-H", "radicals_formed": "C=COCC=C[CH]Cl + [H] (hydrogen atom)", "bond_dissociation_enthalpy_kcal_per_mol": 84.8}

**COc1cc(CO)no1**

{"bond": "C-O", "radicals_formed": "[CH3] (methyl radical) + [O]c1cc(CO)no1", "bond_dissociation_enthalpy_kcal_per_mol": 56.2}
{"bond": "C-O", "radicals_formed": "C[O] (methoxy radical) + OCc1c[c]on1", "bond_dissociation_enthalpy_kcal_per_mol": 109.3}
{"bond": "C-C", "radicals_formed": "COc1c[c]no1 + [CH2]O", "bond_dissociation_enthalpy_kcal_per_mol": 104.2}
{"bond": "C-O", "radicals_formed": "[CH2]c1cc(OC)on1 + [OH] (hydroxyl radical)", "bond_dissociation_enthalpy_kcal_per_mol": 84.2}
{"bond": "C-H", "radicals_formed": "[CH2]Oc1cc(CO)no1 + [H] (hydrogen atom)", "bond_dissociation_enthalpy_kcal_per_mol": 99.9}
{"bond": "C-H", "radicals_formed": "COc1[c]c(CO)no1 + [H] (hydrogen atom)", "bond_dissociation_enthalpy_kcal_per_mol": 122.2}
{"bond": "C-H", "radicals_formed": "COc1cc([CH]O)no1 + [H] (hydrogen atom)", "bond_dissociation_enthalpy_kcal_per_mol": 83.4}
{"bond": "O-H", "radicals_formed": "COc1cc(C[O])no1 + [H] (hydrogen atom)", "bond_dissociation_enthalpy_kcal_per_mol": 106.1}

**C=CC1CC1C**

{"bond": "C-C", "radicals_formed": "[CH]=C (vinyl radical) + CC1[CH]C1", "bond_dissociation_enthalpy_kcal_per_mol": 109.6}
{"bond": "C-C", "radicals_formed": "C=CC1[CH]C1 + [CH3] (methyl radical)", "bond_dissociation_enthalpy_kcal_per_mol": 97.4}
{"bond": "C-H", "radicals_formed": "[CH]=CC1CC1C + [H] (hydrogen atom)", "bond_dissociation_enthalpy_kcal_per_mol": 111.8}
{"bond": "C-H", "radicals_formed": "C=[C]C1CC1C + [H] (hydrogen atom)", "bond_dissociation_enthalpy_kcal_per_mol": 106.2}
{"bond": "C-H", "radicals_formed": "C=C[C]1CC1C + [H] (hydrogen atom)", "bond_dissociation_enthalpy_kcal_per_mol": 95.0}
{"bond": "C-H", "radicals_formed": "C=CC1[CH]C1C + [H] (hydrogen atom)", "bond_dissociation_enthalpy_kcal_per_mol": 108.0}
{"bond": "C-H", "radicals_formed": "C=CC1C[C]1C + [H] (hydrogen atom)", "bond_dissociation_enthalpy_kcal_per_mol": 104.8}
{"bond": "C-H", "radicals_formed": "[CH2]C1CC1C=C + [H] (hydrogen atom)", "bond_dissociation_enthalpy_kcal_per_mol": 97.1}

**COC(=O)CC=CCC(N)=O**

{"bond": "C-O", "radicals_formed": "[CH3] (methyl radical) + NC(=O)CC=CCC([O])=O", "bond_dissociation_enthalpy_kcal_per_mol": 88.8}
{"bond": "C-O", "radicals_formed": "C[O] (methoxy radical) + NC(=O)CC=CC[C]=O", "bond_dissociation_enthalpy_kcal_per_mol": 101.5}
{"bond": "C-C", "radicals_formed": "CO[C]=O + [CH2]C=CCC(N)=O", "bond_dissociation_enthalpy_kcal_per_mol": 80.8}
{"bond": "C-C", "radicals_formed": "[CH2]C(=O)OC + [CH]=CCC(N)=O", "bond_dissociation_enthalpy_kcal_per_mol": 99.9}
{"bond": "C-C", "radicals_formed": "[CH]=CCC(=O)OC + [CH2]C(N)=O", "bond_dissociation_enthalpy_kcal_per_mol": 100.5}
{"bond": "C-C", "radicals_formed": "[CH2]C=CCC(=O)OC + N[C]=O", "bond_dissociation_enthalpy_kcal_per_mol": 75.3}
{"bond": "C-N", "radicals_formed": "COC(=O)CC=CC[C]=O + [NH2] (amino radical)", "bond_dissociation_enthalpy_kcal_per_mol": 101.3}
{"bond": "C-H", "radicals_formed": "[CH2]OC(=O)CC=CCC(N)=O + [H] (hydrogen atom)", "bond_dissociation_enthalpy_kcal_per_mol": 99.9}
{"bond": "C-H", "radicals_formed": "COC(=O)[CH]C=CCC(N)=O + [H] (hydrogen atom)", "bond_dissociation_enthalpy_kcal_per_mol": 84.0}
{"bond": "C-H", "radicals_formed": "COC(=O)C[C]=CCC(N)=O + [H] (hydrogen atom)", "bond_dissociation_enthalpy_kcal_per_mol": 109.7}
{"bond": "C-H", "radicals_formed": "COC(=O)CC=[C]CC(N)=O + [H] (hydrogen atom)", "bond_dissociation_enthalpy_kcal_per_mol": 108.7}
{"bond": "C-H", "radicals_formed": "COC(=O)CC=C[CH]C(N)=O + [H] (hydrogen atom)", "bond_dissociation_enthalpy_kcal_per_mol": 84.3}
{"bond": "N-H", "radicals_formed": "COC(=O)CC=CCC([NH])=O + [H] (hydrogen atom)", "bond_dissociation_enthalpy_kcal_per_mol": 114.7}

**C=CC(N)C(=O)NCCN**

{"bond": "C-C", "radicals_formed": "[CH]=C (vinyl radical) + N[CH]C(=O)NCCN", "bond_dissociation_enthalpy_kcal_per_mol": 83.7}
{"bond": "C-N", "radicals_formed": "C=C[CH]C(=O)NCCN + [NH2] (amino radical)", "bond_dissociation_enthalpy_kcal_per_mol": 70.2}
{"bond": "C-C", "radicals_formed": "C=C[CH]N + NCCN[C]=O", "bond_dissociation_enthalpy_kcal_per_mol": 66.5}
{"bond": "C-N", "radicals_formed": "C=CC(N)[C]=O + [NH]CCN", "bond_dissociation_enthalpy_kcal_per_mol": 98.2}
{"bond": "C-N", "radicals_formed": "C=CC(N)C([NH])=O + [CH2]CN", "bond_dissociation_enthalpy_kcal_per_mol": 100.3}
{"bond": "C-C", "radicals_formed": "[CH2]NC(=O)C(N)C=C + [CH2]N", "bond_dissociation_enthalpy_kcal_per_mol": 76.6}
{"bond": "C-N", "radicals_formed": "[CH2]CNC(=O)C(N)C=C + [NH2] (amino radical)", "bond_dissociation_enthalpy_kcal_per_mol": 87.2}
{"bond": "C-H", "radicals_formed": "[CH]=CC(N)C(=O)NCCN + [H] (hydrogen atom)", "bond_dissociation_enthalpy_kcal_per_mol": 110.8}
{"bond": "C-H", "radicals_formed": "C=[C]C(N)C(=O)NCCN + [H] (hydrogen atom)", "bond_dissociation_enthalpy_kcal_per_mol": 109.7}
{"bond": "C-H", "radicals_formed": "C=C[C](N)C(=O)NCCN + [H] (hydrogen atom)", "bond_dissociation_enthalpy_kcal_per_mol": 74.5}
{"bond": "N-H", "radicals_formed": "C=CC([NH])C(=O)NCCN + [H] (hydrogen atom)", "bond_dissociation_enthalpy_kcal_per_mol": 101.1}
{"bond": "N-H", "radicals_formed": "C=CC(N)C(=O)[N]CCN + [H] (hydrogen atom)", "bond_dissociation_enthalpy_kcal_per_mol": 109.6}
{"bond": "C-H", "radicals_formed": "C=CC(N)C(=O)N[CH]CN + [H] (hydrogen atom)", "bond_dissociation_enthalpy_kcal_per_mol": 92.0}
{"bond": "C-H", "radicals_formed": "C=CC(N)C(=O)NC[CH]N + [H] (hydrogen atom)", "bond_dissociation_enthalpy_kcal_per_mol": 91.0}
{"bond": "N-H", "radicals_formed": "C=CC(N)C(=O)NCC[NH] + [H] (hydrogen atom)", "bond_dissociation_enthalpy_kcal_per_mol": 100.6}